# Conformers, calculated (gas phase, atoms numbered as in the SMILES, hydrogens last, ±0.4 kJ/mol)

## C[Si](C)(C)C[C@@]12CNC[C@H](Oc3conn3)[C@@]1(S(N)(=O)=O)OCO2

conformer	shape	energy above the lowest (kJ/mol)
1	C1-Si2-C5-C6 -163°; Si2-C5-C6-C7 83°; C9-C10-O11-C12 154°; C10-O11-C12-C13 16°; C10-C17-S18-N19 68°; C5 on C6 axial; O24 on C6 equatorial; O11 on C10 equatorial; S18 on C17 axial; O22 on C17 equatorial	0.00
2	C1-Si2-C5-C6 81°; Si2-C5-C6-C7 82°; C9-C10-O11-C12 66°; C10-O11-C12-C13 -159°; C10-C17-S18-N19 77°; hydrogen bond N8-H···O21 2.04 Å	7.38
3	C1-Si2-C5-C6 157°; Si2-C5-C6-C7 65°; C9-C10-O11-C12 158°; C10-O11-C12-C13 12°; C10-C17-S18-N19 69°; C5 on C6 axial; O24 on C6 equatorial; O11 on C10 equatorial; S18 on C17 axial; O22 on C17 equatorial	10.09
4	C1-Si2-C5-C6 142°; Si2-C5-C6-C7 67°; C9-C10-O11-C12 150°; C10-O11-C12-C13 -46°; C10-C17-S18-N19 78°; hydrogen bond N8-H···O21 2.05 Å	20.05

## C[Si](C)(C)C[C@@]12NCCC[C@@H]1[C@@H]2N

conformer	shape	energy above the lowest (kJ/mol)
1	C1-Si2-C5-C6 155°; Si2-C5-C6-N7 54°; C11-C12-N13-H34 -173°; hydrogen bond N7-H···N13 2.29 Å	0.00
2	C1-Si2-C5-C6 70°; Si2-C5-C6-N7 -64°; C11-C12-N13-H34 -176°	2.13
3	C1-Si2-C5-C6 -180°; Si2-C5-C6-N7 69°; C11-C12-N13-H34 55°; hydrogen bond N13-H···N7 2.25 Å	6.09
4	C1-Si2-C5-C6 -171°; Si2-C5-C6-N7 -67°; C11-C12-N13-H34 -71°; hydrogen bond N13-H···N7 2.26 Å	7.26
5	C1-Si2-C5-C6 -172°; Si2-C5-C6-N7 -66°; C11-C12-N13-H34 166°; hydrogen bond N13-H···N7 2.26 Å	9.89

## C[Si](C)(C)C[C@@]12NCCC[C@@H]1[C@H]2N

conformer	shape	energy above the lowest (kJ/mol)
1	C1-Si2-C5-C6 -170°; Si2-C5-C6-N7 -64°; C11-C12-N13-H34 -81°	0.00
2	C1-Si2-C5-C6 -82°; Si2-C5-C6-N7 54°; C11-C12-N13-H34 -76°	1.02
3	C1-Si2-C5-C6 -46°; Si2-C5-C6-N7 -63°; C11-C12-N13-H34 -85°	4.19
4	C1-Si2-C5-C6 -52°; Si2-C5-C6-N7 -63°; C11-C12-N13-H34 134°	4.77
5	C1-Si2-C5-C6 40°; Si2-C5-C6-N7 52°; C11-C12-N13-H34 140°	7.20

## C[Si](C)(C)C[C@@H]1C[C@@H]2CCC[C@@]2(N)C1

conformer	shape	energy above the lowest (kJ/mol)
1	C1-Si2-C5-C6 -44°; Si2-C5-C6-C7 -63°; C11-C12-N13-H36 -41°	0.00
2	C1-Si2-C5-C6 -52°; Si2-C5-C6-C7 -65°; C11-C12-N13-H36 -53°	3.16
3	C1-Si2-C5-C6 -57°; Si2-C5-C6-C7 65°; C11-C12-N13-H36 -45°	7.81
4	C1-Si2-C5-C6 -178°; Si2-C5-C6-C7 64°; C11-C12-N13-H36 -166°	12.26